Conformers of COCSC(=O)CCF (computed, isolated molecules, atoms numbered as in the SMILES, hydrogens last, from a machine-learned potential, ±0.1 kcal/mol)

conformer: shape | energy above the lowest (kcal/mol)
1: C1-O2-C3-S4 -71°; O2-C3-S4-C5 100°; C3-S4-C5-O6 1°; S4-C5-C7-C8 136°; C5-C7-C8-F9 -67° | 0.00
2: C1-O2-C3-S4 72°; O2-C3-S4-C5 -100°; C3-S4-C5-O6 -1°; S4-C5-C7-C8 145°; C5-C7-C8-F9 -69° | 0.28
3: C1-O2-C3-S4 72°; O2-C3-S4-C5 -101°; C3-S4-C5-O6 -1°; S4-C5-C7-C8 134°; C5-C7-C8-F9 -68° | 0.28
4: C1-O2-C3-S4 -72°; O2-C3-S4-C5 102°; C3-S4-C5-O6 -4°; S4-C5-C7-C8 -72°; C5-C7-C8-F9 -61° | 1.43